Vibrations (computed, isolated molecules, harmonic)

CC(=O)[C@H]1CC[C@H](S[C@H]2N[C@@H]3CC[C@@H]3S2)C[C@@H]2CS[C@@H]2C1, C16H25NOS3

Harmonic vibrations (cm^-1): 18, 22, 27, 41, 57, 68, 92, 104, 143, 150, 163, 166, 182, 197, 219, 257, 271, 303, 312, 330, 352, 383, 393, 418, 428, 444, 488, 492, 510, 550, 595, 602, 614, 675, 693, 706, 729, 741, 768, 772, 803, 812, 824, 845, 862, 873, 887, 899, 927, 928, 936, 957, 979, 1003, 1009, 1013, 1024, 1030, 1038, 1067, 1072, 1080, 1098, 1109, 1126, 1139, 1152, 1164, 1173, 1175, 1188, 1206, 1214, 1226, 1234, 1236, 1242, 1243, 1248, 1261, 1274, 1275, 1286, 1292, 1294, 1308, 1336, 1352, 1364, 1366, 1373, 1388, 1391, 1397, 1404, 1411, 1467, 1468, 1481, 1484, 1485, 1493, 1497, 1501, 1507, 1516, 1760, 3012, 3021, 3031, 3034, 3036, 3040, 3041, 3048, 3059, 3066, 3067, 3068, 3079, 3080, 3084, 3088, 3099, 3104, 3110, 3114, 3129, 3129, 3142, 3164, 3506
Zero-point energy: 246.3 kcal/mol
Entropy at 298.15 K (vibrations below 60 cm^-1 counted as 60): 635.8 J/(mol K)
Rotational constants (GHz): 0.491, 0.111, 0.098

CC(=O)[C@H]1CC[C@H](Sc2ccc3ccncc3c2)CN1, C16H18N2OS

Harmonic vibrations (cm^-1): 14, 25, 32, 60, 73, 105, 130, 152, 180, 190, 207, 232, 248, 262, 306, 336, 372, 396, 404, 423, 445, 470, 480, 513, 525, 538, 592, 618, 642, 656, 659, 744, 784, 792, 797, 809, 848, 860, 865, 878, 902, 909, 915, 954, 965, 966, 983, 989, 993, 1016, 1039, 1054, 1084, 1101, 1115, 1130, 1158, 1170, 1175, 1182, 1194, 1233, 1244, 1269, 1271, 1289, 1308, 1331, 1334, 1357, 1370, 1373, 1374, 1381, 1391, 1404, 1417, 1444, 1470, 1476, 1481, 1484, 1488, 1496, 1504, 1532, 1604, 1626, 1667, 1776, 3016, 3022, 3022, 3028, 3039, 3044, 3078, 3087, 3099, 3114, 3149, 3164, 3178, 3181, 3184, 3196, 3198, 3525
Zero-point energy: 196.4 kcal/mol
Entropy at 298.15 K (vibrations below 60 cm^-1 counted as 60): 572.2 J/(mol K)
Rotational constants (GHz): 0.750, 0.125, 0.118